Acidities (calculated, isolated molecules, 298.15 K, machine-learned potential, ±0.02 eV):

CC(C(=O)O)c1ccc(Cl)cc1

ion formed: atom, deprotonation enthalpy (eV)
- CC(C(=O)[O-])c1ccc(Cl)cc1: O, 14.639
- C[C-](C(=O)O)c1ccc(Cl)cc1: C, 15.324

CC(C(=O)O)c1ccc(F)cc1

- CC(C(=O)[O-])c1ccc(F)cc1: O, 14.689
- C[C-](C(=O)O)c1ccc(F)cc1: C, 15.204

CC(C(=O)O)c1ccc(N)cc1

- CC(C(=O)[O-])c1ccc(N)cc1: O, 14.874
- CC(C(=O)O)c1ccc([NH-])cc1: N, 15.522
- C[C-](C(=O)O)c1ccc(N)cc1: C, 15.708

CC(C(=O)O)c1ccc([N+](=O)[O-])cc1

- CC(C(=O)[O-])c1ccc([N+](=O)[O-])cc1: O, 14.404
- C[C-](C(=O)O)c1ccc([N+](=O)[O-])cc1: C, 14.531

CC(C(=O)O)c1ccco1

- CC(C(=O)[O-])c1ccco1: O, 14.736
- C[C-](C(=O)O)c1ccco1: C, 15.247

CC(C(=O)O)c1cccs1

- CC(C(=O)[O-])c1cccs1: O, 14.710
- C[C-](C(=O)O)c1cccs1: C, 15.156

CC(C(=O)O)c1ccncc1

- CC(C(=O)[O-])c1ccncc1: O, 14.585
- C[C-](C(=O)O)c1ccncc1: C, 15.102

CC(C)(C)CC(C(=O)O)C(=O)O

- CC(C)(C)CC(C(=O)[O-])C(=O)O: O, 13.843
- CC(C)(C)C[C-](C(=O)O)C(=O)O: C, 14.272